**Electron affinities of radicals, calculated (isolated molecules, 298.15 K, ±0.5 kcal/mol)**

radical,anion,electron affinity (kcal/mol)
ClCCOC1C[N]1,ClCCOC1C[N-]1,38.4
O=C(OCF)[C](O)CO,O=C(OCF)[C-](O)CO,43.4
[O]C(CO)C(=O)OCF,O=C(OCF)C([O-])CO,70.8
[O]CC(O)C(=O)OCF,O=C(OCF)C(O)C[O-],66.1